A distorted molecule: calculated positions (Å) and forces (eV/Å, ±0.009); atoms in the order of the SMILES, hydrogens last

## C/N=C(\C)CN

Energy above the relaxed shape: 0.348 eV

C1: at (0.693, -1.298, -1.583); force (-1.867, 3.651, -0.991)
N2: at (-0.341, -0.631, -0.730); force (-0.226, -1.962, -1.544)
C3: at (0.016, 0.136, 0.187); force (1.347, 0.660, 0.315)
C4: at (1.468, 0.550, 0.435); force (-0.953, 1.079, -0.800)
C5: at (-1.022, 0.744, 1.072); force (0.027, 1.768, -0.339)
N6: at (-2.403, 0.424, 0.828); force (-0.523, 0.017, -1.814)
H7: at (1.413, -1.752, -1.016); force (1.676, -1.501, 1.307)
H8: at (1.187, -0.492, -2.175); force (-0.082, -0.500, 0.304)
H9: at (0.202, -1.908, -2.307); force (-0.236, -0.752, -0.107)
H10: at (1.917, 0.955, -0.515); force (-0.417, -0.335, 1.033)
H11: at (1.484, 1.305, 1.226); force (0.251, -0.062, -0.223)
H12: at (2.028, -0.295, 0.743); force (0.700, -0.778, 0.300)
H13: at (-0.779, 0.500, 2.095); force (0.107, 0.016, 0.438)
H14: at (-0.900, 1.858, 0.962); force (-0.054, -0.832, 0.319)
H15: at (-2.626, 0.603, -0.198); force (0.499, -0.219, 1.769)
H16: at (-2.464, -0.583, 0.882); force (-0.250, -0.251, 0.032)